Calculated electron affinities of radicals (gas phase, 298.15 K, from a machine-learned potential, ±1.8 kJ/mol)

| radical | anion | electron affinity (kJ/mol) |
| --- | --- | --- |
| C=CC[N]CN | C=CC[N-]CN | 104 |
| C=CCNC[NH] | C=CCNC[NH-] | 105 |
| C=CC[N]CN(C)C | C=CC[N-]CN(C)C | 111 |
| [CH2]C(=O)OCNCC=C | C=CCNCOC([CH2-])=O | 191 |